Tautomeric equilibria, calculated (isolated molecules, 298.15 K, machine-learned potential, ±0.4 kcal/mol)

tautomer A	tautomer B	ΔH (A to B) (kcal/mol)	ΔG (A to B) (kcal/mol)
C=CCC(=O)CP(C)C	CC=CC(O)=CP(C)C	1.7	1.3
C=CCC(=O)CP(C)C	C=CC=C(O)CP(C)C	5.7	5.5
C=CCC(=O)CP(C)C	CC=CC(=O)CP(C)C	-3.9	-4.2
C=CCC(=O)CP(C)C	C=CCC(O)=CP(C)C	7.0	6.6